Conformers, computed (gas phase, atoms numbered as in the SMILES, hydrogens last, machine-learned potential, ±0.004 eV)

CO[C@@H]1CO[C@H](N(C)C)N[C@@H]1C(F)F:

conformer  shape                                                                                                                  ΔE (eV)
1          C1-O2-C3-C4 -71°; O5-C6-N7-C8 174°; N10-C11-C12-F13 -176°; O2 on C3 axial; N7 on C6 equatorial; C12 on C11 equatorial  0.000
2          C1-O2-C3-C4 -75°; O5-C6-N7-C8 -65°; N10-C11-C12-F13 -174°; O2 on C3 axial; N7 on C6 equatorial; C12 on C11 equatorial  0.045
3          C1-O2-C3-C4 -73°; O5-C6-N7-C8 -59°; N10-C11-C12-F13 175°                                                               0.124
4          C1-O2-C3-C4 -64°; O5-C6-N7-C8 -67°; N10-C11-C12-F13 79°; O2 on C3 axial; N7 on C6 equatorial; C12 on C11 equatorial    0.145
5          C1-O2-C3-C4 -73°; O5-C6-N7-C8 175°; N10-C11-C12-F13 66°                                                                0.149

CO[C@@H]1CO[C@H](N(C)C)N[C@H]1C(F)F:

conformer  shape                                                                                                              ΔE (eV)
1          C1-O2-C3-C4 -162°; O5-C6-N7-C8 -59°; N10-C11-C12-F13 -54°                                                          0.000
2          C1-O2-C3-C4 -163°; O5-C6-N7-C8 -55°; N10-C11-C12-F13 -173°; O2 on C3 axial; N7 on C6 equatorial; C12 on C11 axial  0.024
3          C1-O2-C3-C4 -80°; O5-C6-N7-C8 68°; N10-C11-C12-F13 59°                                                             0.041
4          C1-O2-C3-C4 65°; O5-C6-N7-C8 72°; N10-C11-C12-F13 -53°; O2 on C3 axial; N7 on C6 equatorial; C12 on C11 axial      0.043
5          C1-O2-C3-C4 -71°; O5-C6-N7-C8 -59°; N10-C11-C12-F13 -54°                                                           0.045